**Vibrations (computed, gas phase, harmonic)**

CC(C)c1cccnc1S(C)(=O)=O, C9H13NO2S

Harmonic vibrations (cm^-1): 38, 58, 90, 138, 144, 219, 224, 242, 252, 262, 274, 307, 332, 355, 368, 461, 510, 526, 537, 572, 589, 681, 771, 780, 811, 822, 914, 937, 964, 975, 978, 979, 1004, 1066, 1094, 1100, 1142, 1151, 1178, 1192, 1237, 1280, 1304, 1336, 1354, 1360, 1384, 1402, 1422, 1450, 1457, 1462, 1485, 1492, 1501, 1513, 1518, 1612, 1629, 3030, 3037, 3070, 3095, 3106, 3120, 3123, 3130, 3175, 3185, 3193, 3201, 3212
Zero-point energy: 556 kJ/mol
Entropy at 298.15 K (vibrations below 60 cm^-1 counted as 60): 472.5 J/(mol K)
Rotational constants (GHz): 0.923, 0.709, 0.478

COC(=O)COCOCCC(C)=O, C8H14O5

Harmonic vibrations (cm^-1): 24, 47, 52, 62, 88, 125, 150, 154, 157, 181, 197, 236, 280, 328, 380, 431, 451, 466, 523, 564, 596, 635, 716, 763, 821, 873, 928, 941, 1010, 1025, 1036, 1061, 1066, 1095, 1116, 1162, 1185, 1200, 1222, 1224, 1272, 1275, 1303, 1332, 1342, 1373, 1394, 1411, 1415, 1442, 1472, 1475, 1480, 1490, 1496, 1496, 1506, 1507, 1520, 1769, 1800, 3028, 3034, 3038, 3042, 3043, 3066, 3090, 3095, 3097, 3114, 3144, 3151, 3163, 3179
Zero-point energy: 589 kJ/mol
Entropy at 298.15 K (vibrations below 60 cm^-1 counted as 60): 510.7 J/(mol K)
Rotational constants (GHz): 1.044, 0.597, 0.473